Relaxed molecules: calculated positions (Å); atoms in the order of the SMILES, hydrogens last

**C=C[C@@H](S/C=C\C(F)F)c1ccc(N)cc1**

Bonds of each atom but hydrogen, with their lengths:
C1: C2 1.331, H17 1.079, H18 1.083
C2: C1 1.331, C3 1.500, H19 1.084
C3: C2 1.500, S4 1.840, C10 1.504, H20 1.089
S4: C3 1.840, C5 1.746
C5: S4 1.746, C6 1.337, H21 1.083
C6: C5 1.337, C7 1.484, H22 1.082
C7: C6 1.484, F8 1.366, F9 1.361, H23 1.089
F8: C7 1.366
F9: C7 1.361
C10: C3 1.504, C11 1.391, C16 1.397
C11: C10 1.391, C12 1.389, H24 1.083
C12: C11 1.389, C13 1.394, H25 1.083
C13: C12 1.394, N14 1.394, C15 1.398
N14: C13 1.394, H26 1.006, H27 1.006
C15: C13 1.398, C16 1.385, H28 1.082
C16: C10 1.397, C15 1.385, H29 1.082

Double bonds: C1=C2, C5=C6
Aromatic bonds: C10:C11, C10:C16, C11:C12, C12:C13, C13:C15, C15:C16

C3 [C@@H]: H20, S4, C10 clockwise seen from C2
C5=C6 Z: S4 and C7 on the same side

atom x y z
C1 0.254 -3.312 -2.050
C2 0.629 -2.460 -1.098
C3 -0.191 -1.275 -0.680
S4 -0.807 -1.671 1.008
C5 -1.565 -0.158 1.439
C6 -2.584 -0.040 2.297
C7 -3.270 -1.197 2.925
F8 -2.820 -1.401 4.198
F9 -4.602 -0.936 3.027
C10 0.585 0.013 -0.724
C11 0.188 1.042 -1.572
C12 0.897 2.235 -1.641
C13 2.030 2.428 -0.852
N14 2.783 3.597 -0.956
C15 2.432 1.399 0.005
C16 1.718 0.214 0.068
H17 0.877 -4.148 -2.327
H18 -0.685 -3.189 -2.575
H19 1.570 -2.599 -0.579
H20 -1.060 -1.196 -1.332
H21 -1.112 0.726 1.008
H22 -2.947 0.939 2.580
H23 -3.142 -2.128 2.375
H24 -0.691 0.912 -2.191
H25 0.572 3.019 -2.313
H26 3.326 3.817 -0.138
H27 2.269 4.397 -1.283
H28 3.309 1.534 0.624
H29 2.033 -0.559 0.757

**O[C@@H]1CC[C@H](Br)C1**

Bonds of each atom but hydrogen, with their lengths:
O1: C2 1.416, H8 0.962
C2: O1 1.416, C3 1.549, C7 1.540, H9 1.087
C3: C2 1.549, C4 1.534, H10 1.088, H11 1.090
C4: C3 1.534, C5 1.521, H12 1.094, H13 1.086
C5: C4 1.521, Br6 1.973, C7 1.519, H14 1.084
Br6: C5 1.973
C7: C2 1.540, C5 1.519, H15 1.086, H16 1.094

C5 [C@H]: H14, Br6, C7 anticlockwise seen from C4

atom x y z
O1 0.592 0.892 1.955
C2 0.093 1.024 0.636
C3 -1.204 0.211 0.400
C4 -0.932 -0.701 -0.803
C5 0.580 -0.865 -0.814
Br6 1.113 -2.184 0.553
C7 1.080 0.517 -0.432
H8 0.792 -0.038 2.099
H9 -0.080 2.091 0.517
H10 -2.067 0.853 0.239
H11 -1.400 -0.379 1.295
H12 -1.204 -0.196 -1.734
H13 -1.466 -1.646 -0.767
H14 0.990 -1.265 -1.734
H15 2.109 0.545 -0.085
H16 1.001 1.141 -1.327